Interaction energies, calculated (isolated molecules, molecules kept rigid in the shapes that they have in contact, zero with the same shapes far apart, machine-learned potential, ±0.1 kcal/mol)

**C/N=N/CCF and CN(C)C (trimethylamine), C···N**

| distance (Å) | energy (kcal/mol) |
| --- | --- |
| 3.04 | -2.5 |
| 3.24 | -4.1 |
| 3.44 | -4.5 |
| 3.64 | -4.3 |
| 3.84 | -3.8 |
| 4.14 | -3.1 |
| 4.44 | -2.4 |
| 4.94 | -1.5 |
| 5.44 | -1.0 |
| 6.44 | -0.4 |
| 7.44 | -0.2 |
| 9.44 | 0.0 |

**CCl (chloromethane) and O=CC=O (glyoxal), Cl···C**

| distance (Å) | energy (kcal/mol) |
| --- | --- |
| 2.76 | -1.8 |
| 2.96 | -3.7 |
| 3.16 | -4.2 |
| 3.36 | -3.9 |
| 3.56 | -3.4 |
| 3.86 | -2.6 |
| 4.16 | -1.9 |
| 4.66 | -1.1 |
| 5.16 | -0.6 |
| 6.16 | -0.2 |
| 7.16 | -0.1 |
| 9.16 | 0.0 |

**C#CNC(C)=O and N#Cc1ccccc1 (benzonitrile), H···N**

| distance (Å) | energy (kcal/mol) |
| --- | --- |
| 1.72 | -2.4 |
| 1.92 | -5.4 |
| 2.12 | -6.0 |
| 2.32 | -5.7 |
| 2.52 | -4.9 |
| 2.82 | -3.8 |
| 3.12 | -2.8 |
| 3.62 | -1.7 |
| 4.12 | -1.0 |
| 5.12 | -0.4 |
| 6.12 | -0.2 |
| 8.12 | 0.0 |

**C[C@@H]1CS1 and CC(C)=O (acetone), S···C**

| distance (Å) | energy (kcal/mol) |
| --- | --- |
| 3.01 | -3.0 |
| 3.21 | -5.3 |
| 3.41 | -5.9 |
| 3.61 | -5.6 |
| 3.81 | -4.9 |
| 4.11 | -3.9 |
| 4.41 | -3.0 |
| 4.91 | -1.9 |
| 5.41 | -1.2 |
| 6.41 | -0.6 |
| 7.41 | -0.3 |
| 9.41 | -0.1 |